Calculated positions (Å) and forces (eV/Å, ±0.009), distorted molecules. Atoms in the order of the SMILES, hydrogens last

C=CCC(CC#N)(OC)OC:

Energy above the relaxed shape: 0.660 eV

atom,x (Å),y (Å),z (Å),Fx (eV/Å),Fy (eV/Å),Fz (eV/Å)
C1,3.213,0.168,0.861,-8.088,-6.661,-3.257
C2,2.152,0.414,-0.025,2.661,0.482,1.752
C3,1.064,-0.522,-0.450,0.345,-0.094,0.280
C4,-0.328,-0.050,-0.038,-0.031,0.083,0.042
C5,-0.466,0.063,1.485,-0.024,-0.027,-0.014
C6,-0.309,-1.226,2.150,-0.003,0.025,-0.006
N7,-0.179,-2.251,2.668,0.003,-0.031,0.012
O8,-0.623,1.259,-0.470,-0.003,-0.022,-0.020
C9,-0.550,1.457,-1.874,0.017,-0.040,0.010
O10,-1.202,-0.991,-0.597,0.030,-0.003,-0.008
C11,-2.576,-0.817,-0.284,0.003,-0.020,0.032
H12,3.169,-0.906,1.265,0.607,1.813,-0.291
H13,3.889,0.790,1.107,4.633,4.364,1.642
H14,2.126,1.416,-0.436,-0.184,0.078,-0.166
H15,1.221,-1.510,-0.019,-0.014,-0.041,0.008
H16,1.057,-0.646,-1.534,0.040,0.022,0.000
H17,-1.438,0.485,1.731,0.002,0.001,-0.001
H18,0.297,0.748,1.849,0.024,0.016,0.006
H19,0.484,1.497,-2.220,-0.003,0.002,0.009
H20,-1.027,2.412,-2.070,-0.008,0.028,-0.008
H21,-1.077,0.668,-2.411,-0.003,0.007,0.006
H22,-2.887,0.217,-0.427,-0.003,0.016,-0.003
H23,-2.793,-1.130,0.739,0.007,0.006,-0.018
H24,-3.124,-1.458,-0.967,-0.006,-0.004,-0.008

FC(F)/C=C/[C@@H]1C[C@@H]1c1cccs1:

Energy above the relaxed shape: 6.358 eV

atom,x (Å),y (Å),z (Å),Fx (eV/Å),Fy (eV/Å),Fz (eV/Å)
F1,2.981,-0.978,-2.627,-1.693,-1.429,-0.587
C2,3.025,-0.872,-1.221,5.505,7.643,-8.768
F3,4.340,-0.692,-1.183,2.837,-0.532,2.149
C4,2.430,0.329,-0.986,-7.704,7.409,5.424
C5,1.329,0.454,0.038,2.698,-1.088,-4.329
C6,0.454,1.625,0.336,-0.209,-3.493,2.472
C7,0.045,1.719,1.786,-2.711,-0.463,-5.454
C8,-1.199,1.460,0.717,7.836,3.061,1.525
C9,-1.629,0.197,0.509,-2.602,-6.115,-3.334
C10,-1.628,-0.638,-0.712,-2.920,1.054,3.171
C11,-2.587,-1.713,-0.565,0.811,-2.161,2.251
C12,-3.086,-2.047,0.748,7.894,13.740,-6.818
S13,-2.558,-0.531,1.763,-0.664,-2.461,-1.025
H14,2.738,-1.613,-0.798,-3.469,-9.284,5.088
H15,2.605,1.349,-1.484,0.562,-2.202,0.354
H16,1.021,-0.515,0.361,-0.224,-0.493,0.837
H17,0.894,2.405,-0.129,0.250,3.165,-1.411
H18,-0.045,2.613,2.222,0.057,3.101,1.753
H19,0.208,0.884,2.309,0.741,-2.752,2.256
H20,-1.511,2.358,0.337,-1.737,1.701,-0.730
H21,-1.366,-0.336,-1.708,0.668,0.299,0.033
H22,-2.633,-2.508,-1.311,-0.269,0.410,-0.125
H23,-3.490,-2.717,1.170,-5.656,-9.109,5.267

CC(C)/C=C/OCS(C)(=O)=O:

Energy above the relaxed shape: 9.099 eV

atom,x (Å),y (Å),z (Å),Fx (eV/Å),Fy (eV/Å),Fz (eV/Å)
C1,-0.577,-2.563,-2.423,-1.630,7.361,-3.732
C2,-0.962,-1.680,-1.250,4.223,-7.032,3.250
C3,-1.525,-2.754,-0.224,2.051,3.628,3.123
C4,0.116,-0.835,-0.526,4.489,-21.198,-3.239
C5,0.000,0.298,-0.463,-0.596,20.188,-0.747
O6,1.418,1.198,-0.047,-2.071,-7.032,-2.189
C7,1.108,2.425,-0.087,0.759,4.572,4.420
S8,0.300,2.751,1.648,-5.492,10.909,-10.772
C9,1.162,2.075,2.707,4.589,-3.252,4.545
O10,-1.012,2.149,1.492,0.199,-0.240,1.299
O11,0.402,4.355,1.635,-0.351,-5.349,1.345
H12,-1.368,-3.140,-2.765,-2.153,-0.599,-0.472
H13,-0.322,-1.828,-3.401,0.143,-2.348,2.483
H14,0.039,-3.258,-2.134,4.497,-3.210,1.171
H15,-1.614,-1.033,-1.379,-6.588,5.422,-2.142
H16,-1.868,-2.146,0.691,0.890,-0.623,-0.797
H17,-2.437,-3.228,-0.364,-1.134,-1.506,-1.479
H18,-0.646,-3.339,0.143,-1.120,-0.112,-0.423
H19,1.156,-1.666,-0.558,-2.738,3.191,1.070
H20,-0.890,1.031,-1.074,2.877,-1.995,2.574
H21,1.971,3.088,0.012,0.458,-0.207,-0.104
H22,0.535,2.878,-0.834,-1.691,0.248,-1.087
H23,1.126,1.024,2.523,0.852,-0.702,0.007
H24,0.759,2.266,3.622,-1.960,0.158,2.663
H25,2.048,2.634,2.886,1.497,-0.273,-0.766

COc1ccc(Br)[nH]1:

Energy above the relaxed shape: 5.805 eV

atom,x (Å),y (Å),z (Å),Fx (eV/Å),Fy (eV/Å),Fz (eV/Å)
C1,1.767,-1.223,-1.282,-1.832,7.738,-11.975
O2,1.258,0.305,-0.913,3.953,-3.192,-3.573
C3,0.198,0.121,-0.278,-6.723,3.445,6.058
C4,-0.576,-0.675,0.543,0.123,-3.960,0.398
C5,-1.606,0.201,1.477,5.802,-6.631,-3.867
C6,-1.240,1.327,1.058,-7.265,5.057,5.778
Br7,-2.470,2.698,1.631,0.387,0.822,-0.159
N8,-0.400,1.481,0.210,10.303,2.334,-9.887
H9,2.574,-1.011,-2.040,-0.510,-0.217,1.317
H10,2.022,-1.434,-0.462,3.526,-4.218,11.288
H11,1.008,-1.653,-1.858,-1.417,-0.974,0.132
H12,-0.443,-1.931,0.525,-0.586,3.750,0.260
H13,-2.272,-0.361,1.913,-3.750,-1.725,2.582
H14,0.134,2.357,-0.189,-2.014,-2.226,1.646

C=CC[C@@H](C(=O)O)C1CC1:

Energy above the relaxed shape: 0.606 eV

atom,x (Å),y (Å),z (Å),Fx (eV/Å),Fy (eV/Å),Fz (eV/Å)
C1,0.331,-2.955,1.584,1.473,3.144,-0.489
C2,0.508,-2.258,0.420,-0.380,-2.402,1.575
C3,0.991,-0.879,0.290,0.534,0.424,-1.942
C4,-0.156,0.032,-0.145,0.882,1.149,0.558
C5,-1.118,0.152,0.999,-3.555,-0.845,-5.553
O6,-0.911,0.350,2.103,1.481,0.839,5.228
O7,-2.462,0.061,0.518,2.574,-0.220,-1.278
C8,0.357,1.434,-0.433,0.897,0.948,0.632
C9,0.895,1.794,-1.815,-1.429,-2.211,0.053
C10,-0.394,2.370,-1.323,-0.252,0.641,0.182
H11,0.019,-3.946,1.672,-0.613,-1.289,-0.259
H12,0.640,-2.457,2.517,-0.281,-0.305,-0.367
H13,0.227,-2.797,-0.466,-0.064,0.069,-0.569
H14,1.404,-0.520,1.196,0.278,0.377,1.039
H15,1.806,-0.748,-0.488,-0.863,-0.483,0.738
H16,-0.659,-0.296,-1.030,-0.356,-0.553,-0.394
H17,-3.009,0.161,1.265,-1.062,0.239,1.552
H18,0.878,1.926,0.416,-0.370,-0.545,-0.611
H19,1.740,2.397,-1.876,1.183,0.826,-0.128
H20,0.821,0.954,-2.538,0.156,0.876,0.395
H21,-1.301,1.972,-1.728,-0.310,-0.008,-0.282
H22,-0.437,3.440,-1.074,0.076,-0.672,-0.074

COCC(=O)C(=O)CC(=O)OC:

Energy above the relaxed shape: 0.545 eV

atom,x (Å),y (Å),z (Å),Fx (eV/Å),Fy (eV/Å),Fz (eV/Å)
C1,-1.747,-2.434,-1.387,0.010,-0.029,-0.007
O2,-1.619,-1.527,-2.468,0.084,0.058,0.043
C3,-1.455,-0.211,-2.043,-0.080,0.208,-0.077
C4,-0.075,0.081,-1.497,0.239,-0.669,0.266
O5,0.830,-0.717,-1.440,0.260,-0.679,-0.213
C6,0.227,1.428,-0.980,-4.745,5.928,-3.228
O7,-0.487,2.427,-1.487,2.977,-4.221,2.053
C8,1.256,1.698,-0.004,1.072,-0.493,0.825
C9,0.890,0.927,1.238,0.167,-0.082,0.323
O10,-0.181,0.397,1.406,0.023,0.005,-0.021
O11,1.882,0.917,2.126,-0.005,0.021,0.006
C12,1.583,0.216,3.343,-0.007,-0.003,0.028
H13,-0.846,-2.453,-0.774,-0.005,-0.010,-0.001
H14,-2.604,-2.168,-0.763,-0.012,0.007,0.007
H15,-1.909,-3.416,-1.821,0.005,0.012,0.009
H16,-1.624,0.450,-2.894,-0.005,-0.017,0.024
H17,-2.182,0.071,-1.269,0.030,-0.008,-0.008
H18,2.202,1.320,-0.389,0.162,-0.001,0.165
H19,1.363,2.755,0.233,-0.180,-0.026,-0.186
H20,0.725,0.669,3.833,0.008,-0.007,0.000
H21,1.367,-0.827,3.130,0.000,0.005,-0.005
H22,2.471,0.309,3.955,0.002,0.001,0.001

COc1ccc([SiH2]CCl)cc1:

Energy above the relaxed shape: 0.475 eV

atom,x (Å),y (Å),z (Å),Fx (eV/Å),Fy (eV/Å),Fz (eV/Å)
C1,-2.987,0.751,-2.560,-0.019,-0.033,-0.023
O2,-1.892,1.524,-2.108,0.008,-0.062,0.022
C3,-0.978,0.902,-1.323,0.350,0.743,-0.011
C4,-1.055,-0.432,-0.931,0.602,-0.497,0.536
C5,-0.054,-0.965,-0.123,1.930,1.587,0.724
C6,1.138,-0.123,0.355,-4.719,-3.710,-1.821
Si7,2.329,-0.900,1.430,1.168,-0.094,0.816
C8,1.740,-0.957,3.216,0.003,-0.017,0.014
Cl9,0.352,-2.085,3.355,-0.031,-0.015,0.004
C10,1.081,1.141,-0.102,1.227,2.008,0.098
C11,0.097,1.689,-0.905,-0.632,-0.200,-0.339
H12,-2.650,-0.096,-3.160,-0.007,0.008,-0.005
H13,-3.586,0.387,-1.724,-0.006,0.008,0.000
H14,-3.586,1.413,-3.175,-0.004,-0.001,0.007
H15,-1.875,-1.059,-1.244,-0.005,-0.048,0.011
H16,-0.133,-2.004,0.172,0.091,0.035,0.046
H17,3.522,-0.025,1.391,0.139,-0.080,0.118
H18,2.690,-2.276,1.041,-0.098,0.028,-0.061
H19,2.510,-1.316,3.894,-0.004,-0.007,-0.011
H20,1.396,0.015,3.563,0.004,-0.008,-0.012
H21,1.909,1.768,0.205,-0.022,0.404,-0.151
H22,0.139,2.720,-1.226,0.023,-0.050,0.033

CC(C)(C)/C=C/c1ccncc1:

Energy above the relaxed shape: 5.651 eV

atom,x (Å),y (Å),z (Å),Fx (eV/Å),Fy (eV/Å),Fz (eV/Å)
C1,-2.548,-0.106,0.616,-3.739,-0.791,7.249
C2,-1.880,0.827,-0.103,6.943,-2.280,-7.113
C3,-2.282,0.912,-1.561,-2.773,-1.699,-2.442
C4,-1.833,2.097,0.316,-1.263,11.373,5.985
C5,-0.262,0.375,-0.224,-5.347,3.343,-0.837
C6,0.250,-0.654,0.293,1.583,-3.729,2.376
C7,1.657,-0.935,0.331,4.239,-1.948,-1.601
C8,2.182,-2.321,0.457,-13.463,4.121,1.762
C9,3.392,-2.530,0.387,9.181,-2.347,-1.598
N10,4.354,-1.600,0.052,1.037,-3.185,1.478
C11,4.003,-0.350,-0.001,2.858,-3.207,-0.875
C12,2.740,-0.089,-0.014,-8.323,7.173,0.728
H13,-3.617,0.210,0.722,0.573,-0.168,0.135
H14,-2.611,-1.040,0.225,0.296,-2.825,-1.180
H15,-2.134,-0.160,1.764,-0.954,-0.024,-2.719
H16,-2.202,-0.112,-2.098,-0.299,1.452,0.952
H17,-3.416,1.210,-1.548,1.842,-0.515,-0.331
H18,-1.781,1.613,-2.275,-0.044,-0.258,1.244
H19,-2.801,2.730,0.540,0.261,-1.826,-1.342
H20,-1.323,3.008,-0.177,0.039,-2.251,0.036
H21,-1.622,2.280,1.418,0.982,-0.887,-0.844
H22,0.264,1.047,-0.805,1.219,1.446,-0.907
H23,-0.349,-1.416,0.784,-0.137,0.164,0.126
H24,1.253,-2.980,0.697,2.422,0.199,-0.430
H25,3.654,-3.582,0.425,0.971,0.149,0.080
H26,4.790,0.238,-0.303,1.272,2.025,-0.296
H27,2.459,1.150,-0.170,0.624,-3.503,0.365